## Computed electron affinities of radicals (gas phase, 298.15 K, from a machine-learned potential, ±0.02 eV)

| radical | anion | electron affinity (eV) |
| --- | --- | --- |
| [NH]CCC#CCCc1ccccc1 | [NH-]CCC#CCCc1ccccc1 | 0.980 |
| C#CCC([NH])CC(C)=O | C#CCC([NH-])CC(C)=O | 1.496 |
| C#CCC(N)CC([CH2])=O | C#CCC(N)CC([CH2-])=O | 2.037 |
| C#CCC(N)[CH]C(C)=O | C#CCC(N)[CH-]C(C)=O | 2.092 |
| N#C[CH]OC(F)(F)F | N#C[CH-]OC(F)(F)F | 2.124 |
| CCCN=C[CH]C(N)=O | CCCN=C[CH-]C(N)=O | 2.180 |
| CS(=O)(=O)[CH]OCF | CS(=O)(=O)[CH-]OCF | 2.182 |
| CC#C[C](CC(F)F)C(=O)O | CC#C[C-](CC(F)F)C(=O)O | 2.230 |
| [O]CCC=CC(=O)Cc1ccccc1 | O=C(C=CCC[O-])Cc1ccccc1 | 2.458 |
| [CH2]S(=O)(=O)COCF | [CH2-]S(=O)(=O)COCF | 2.568 |
| O=C([CH]c1ccccc1)C=CCCO | O=C(C=CCCO)[CH-]c1ccccc1 | 2.579 |
| CCCN=CCC([NH])=O | CCCN=CCC([NH-])=O | 3.052 |
| [C]#CCC(N)CC(C)=O | [C-]#CCC(N)CC(C)=O | 3.302 |
| CC#CC(CC(F)F)C([O])=O | CC#CC(CC(F)F)C(=O)[O-] | 3.913 |
| O=C(C1=NN=N[N]1)N(C#CCCOC(F)(F)F)c1nnon1 | O=C(c1nnn[n-]1)N(C#CCCOC(F)(F)F)c1nnon1 | 5.187 |